Computed enthalpies of isomers (gas phase, 298.15 K):

**C8H12N2O2 (±2 kJ/mol)**

isomer: enthalpy above the lowest of these (kJ/mol)
CC(=O)NCC#CCNC(C)=O: 59.7
C=CC[C@H](C=C)N/C=C\[N+](=O)[O-]: 379.6
CN(C)CC(=O)C(=O)CCC#N: 83.3
C=C[C@H](N/C=C\C(N)=O)[C@H]1CO1: 131.4
C=C[C@H](N/C=C\C(C)=O)C(N)=O: 0.0
CN(C[C@H]1CO1)C(=O)CCC#N: 96.8

**C10H14N4O3 (±1.1 kJ/mol)**

CC(=O)N[C@H]1C[C@H](/C=N\O)[C@@H](C)c2nonc21: 2.4
CC(=O)N[C@H]1C[C@H](/C=N/O)[C@H](C)c2nonc21: 5.9
CC(=O)N[C@H]1C[C@H](/C=N/O)[C@@H](C)c2nonc21: 0.0
CC(=O)N[C@H]1C[C@H](/C=N\O)[C@H](C)c2nonc21: 6.0

**C4H10BFN2O2 (±0.8 kJ/mol)**

CN1C[C@H](F)N[C@H]1B(O)O: 0.8
CN1C[C@H](F)N[C@@H]1B(O)O: 0.0

**C4H6BrN3 (±1.5 kJ/mol)**

NCc1nc(Br)c[nH]1: 0.0
NCc1cc(Br)n[nH]1: 54.5
NCc1cc(Br)[nH]n1: 63.7
NCc1c[nH]c(Br)n1: 12.8
CCc1n[nH]nc1Br: 74.5

**C8H13NS (±0.8 kJ/mol)**

CS[C@@H]1C=C[C@H](CN)C=C1: 2.4
CS[C@@H]1C=C[C@@H](CN)C=C1: 0.0

**C15H23N3O2Si (±1.3 kJ/mol)**

CO[C@H]1C[C@](Cc2ccncn2)([Si](C)(C)CC#N)CCO1: 15.9
CO[C@H]1C[C@@](Cc2ccncn2)([Si](C)(C)CC#N)CCO1: 0.0

**C14H19N3 (±1.1 kJ/mol)**

C(=N\c1cccnn1)/[C@]12CCCC[C@H]1CCC2: 0.0
C(=N/c1cccnn1)/[C@]12CCCC[C@@H]1CCC2: 28.6
C(=N\c1cccnn1)/[C@]12CCCC[C@@H]1CCC2: 9.8
C(=N/c1cccnn1)/[C@]12CCCC[C@H]1CCC2: 24.2

**C7H8F3NO4 (±1 kJ/mol)**

CC(=O)N/C=C/C(=O)OCOC(F)(F)F: 16.0
CC(=O)N/C=C\C(=O)OCOC(F)(F)F: 0.0